Proton affinities (calculated, isolated molecules, 298.15 K, ±0.6 kcal/mol)

**COC(=O)C1CCN(C(C)=O)CC1**

ion formed: atom | proton affinity (kcal/mol)
COC(=O)C1CCN(C(C)=[OH+])CC1: O | 221.5

**COC(=O)C1CCN(C(F)(F)F)CC1**

COC(=[OH+])C1CCN(C(F)(F)F)CC1: O | 194.1

**COC(=O)C1CCN(C(N)=O)CC1**

COC(=O)C1CCN(C(N)=[OH+])CC1: O | 223.4

**COC(=O)C1CCN(C)CC1**

COC(=O)C1CC[NH+](C)CC1: N | 237.3

**COC(=O)C1CCN(F)CC1**

COC(=[OH+])C1CCN(F)CC1: O | 197.4